Molecules heated until they break, 1.5 ps at each temperature, calculated

SMILES                                                                     first breaks at (K)  bonds broken                 pieces
CONNNCNNNOC                                                                2500                 C–N, N–H, 2 N–N and N–O      CH4NO, CH4O, CH3N, H2N2 and HN2
CC(C)(C)C#C[SiH2]c1c(F)cc2c(BBr)c(C(C)(C)CN)cc(C(=O)OBr)c2c1C(F)(F)C(=O)O  2500                 B–Br, C–C, C–F, N–H and O–H  C22H23BBrF2NO2Si, CO2, HBr and HF
O=C(P)Cc1ccc2ccc3c(CC(=O)P)cc(CC(=O)P)c4ccc1c2c34                          3200                 2 C–C and 2 C–P              C20H17OP2, H2P and 2 CO (carbon monoxide)
ONNNO[Si](ONNNO)(ONNNO)[Si](ONNNO)(ONNNO)ONNNO                             1000                 N–H and N–O                  Si2H21N15O11 and H3N3O

| SMILES | first breaks at (K) | bonds broken | pieces |
| --- | --- | --- | --- |
| CC(C)(C)SSC(N=[N+]=[N-])c1ccc(PO)cc1 | 3200 | C–C, C–S, N=N and S–S | C7H7NOPS, C3H6S, CH3 and N2 |
| CC(F)(F)PCC1COCCOC(c2ccccc2)CO1 | 2500 | C–F and P–H | C15H20FO3P and HF (hydrogen fluoride) |
| O=S(=O)(c1ccccc1)c1ccccc1 | none up to 4000 | none | C12H10O2S |
| CC(C)(C)C(=O)[SiH](O)[Si](N)(BO[N+](=O)[O-])PC12CC3CC(CC(C3)C1)C2 | 1800 | B–Si and N–O | C15H29NO2PSi2, BHO and NO2 |
| BNNc1c(C#Cc2ccc(C=O)cc2)c([SiH2]C#CF)c(PC(=O)OBr)c(C23CC(S)(C2)C3)c1C=C | 2500 | Br–O and C–P | C24H22BFN2OPSSi, CO2 and Br |
| PSSC12CC(BC3CC34CC4SSC3CC3)(C1)C2 | 3200 | B–H, 4 C–C and S–S | C10H15BPS3 and C3H5S |
| O=C(O)SSN=Nc1c(N=NSSC(=O)O)c(N=NSSC(=O)O)c2c(N=NSSC(=O)O)c(N=NSSC(=O)O)c(N=NSSC(=O)O)c(N=NSSC(=O)O)c2c1N=NSSC(=O)O | 1800 | 5 C–N, C–S, 5 N–S and O–H | C13H3N6O6S6, 4 CHO2S2, HS2, CO2 (carbon dioxide) and 5 N2 |
| C(#CC12CC(C3CC34CC4C34CC(C#COC56CC7CC(CC(C7)C5)C6)(C3)C4)(C1)C2)OC12CC3CC(CC(C3)C1)C2 | 2500 | C–C and C–O | C29H33O2 and C10H15 |
| O=CC#Cc1ccc2c(c1)C1c3ccccc3C2c2cc(C#CC=O)ccc21 | none up to 4000 | none | C26H14O2 |
| B[SiH]1O[SiH](C(=O)PF)O[Si](C23CC4CC(CC(C4)C2)C3)(C23CC(C(C)(C)Br)(C2)C3)O1 | 2500 | B–H, C–P, C–Si, F–P and Si–H | C18H32BBrFO3PSi3 and CO |
| SNNNPC12C3C4C1(PNNNS)C1(PNNNS)C4(PNNNS)C3(PNNNS)C21PNNNS | 1800 | N–N | C8H30N17P6S5 and H2NS |
| [N-]=[N+]=NONNS(=O)(=O)C(=O)O | 1800 | N=N and N–O | CH3N2O4S, N2 and NO |
| [N-]=[N+]=NCC12C3C4C5C3C1C5(C#CBP)C42 | 3200 | 3 C–C, C–H and N=N | C11H11BNP and N2 (nitrogen) |
| C=C[SiH](C=C)C=C | none up to 4000 | none | C6H10Si |
| O=C(Cl)B1NBNB(C(=O)Cl)N1 | 1800 | B–C and C–Cl | CH4B3Cl2N3O and CO (carbon monoxide) |
| O=S(=O)(SS/N=N/C1CCCCC1)SS/N=N/C1CCCCC1 | 1800 | 2 C–N, 2 N–S and 2 S–S | 2 C6H11, SO2, 2 S2 and 2 N2 |
| COC#CC(C)(C)OON(OOC(C)(C)C#COC)OOC(C)(C)C#COC | 1800 | C–C, C–O, 2 N–O and O–O | 2 C6H9O3, C5H6O2, CH3 and NO |
| FC(F)(F)C#CC12CC(C34CC(C5CC5)(C3)C4)(C1)C2 | 4000 | 5 C–C | C11H15 and C5H2F3 |
| O=CC(=O)C(F)(F)C=CC12CC(C=CC(F)(F)C(=O)C=O)(C1)C2 | 3200 | 5 C–C and 2 C–H | C12H11F4O, 3 CO and H |
| CC(C)(N)C12CC(C(C)(C)N)(C1)C2 | 4000 | 3 C–C and C–N | C10H17N, CH3 and H2N |